## Calculated electron affinities of radicals (gas phase, 298.15 K, ±1.9 kJ/mol)

radical: anion; electron affinity (kJ/mol)
COC(C)(O)[CH]C#N: COC(C)(O)[CH-]C#N; 191.2
COC(C)([O])CC#N: COC(C)([O-])CC#N; 297.3